# Computed reaction enthalpies from bond strengths (isolated molecules, 298.15 K, bond dissociation enthalpies in kJ/mol, from a machine-learned potential, ±3 kJ/mol)

CN(C)C(=NO)c1cnoc1CN + chlorine (ClCl) → hydrogen chloride (Cl) + CN(C)C(=NO)c1c(Cl)noc1CN
Broken: H-C in CN(C)C(=NO)c1cnoc1CN 490, Cl-Cl in chlorine (ClCl) 242
Formed: H-Cl in hydrogen chloride (Cl) 431, C-Cl in CN(C)C(=NO)c1c(Cl)noc1CN 412
ΔH = 732 - 843 = -111 kJ/mol

CN(C)C(=Nc1ccc(O)cc1)c1ccc(S(N)(=O)=O)cc1 + hydrogen ([H][H]) → NS(=O)(=O)c1ccccc1 + CN(C)C=Nc1ccc(O)cc1
Broken: C-C in CN(C)C(=Nc1ccc(O)cc1)c1ccc(S(N)(=O)=O)cc1 428, H-H in hydrogen ([H][H]) 435
Formed: C-H in NS(=O)(=O)c1ccccc1 473, C-H in CN(C)C=Nc1ccc(O)cc1 414
ΔH = 863 - 887 = -24 kJ/mol